Electron affinities of radicals (calculated, gas phase, 298.15 K, ±2 kJ/mol):

radical: anion; electron affinity (kJ/mol)
CCC1=CC(c2ccccc2)=N[N]1: CCc1cc(-c2ccccc2)n[n-]1; 273.7
O=CC1=Nc2ccc(Br)cc2[N]1: O=Cc1nc2ccc(Br)cc2[n-]1; 373.6